# Computed weakest bonds of unstable molecules (gas phase, 298.15 K, ±0.5 kcal/mol)

molecule	weakest bond	bond dissociation enthalpy (kcal/mol)
O=C(COO)Cc1ccccc1	O-O	44.2
OOCOC(F)(F)F	O-O	44.1
C#CCCC(C)OOC	O-O	39.5
CCOO	O-O	44.1
CC(=O)OOC(=O)Cc1ccncc1	O-O	35.5
OOCCF	O-O	44.6
CN(Cc1cccs1)[N+](=O)[O-]	N-N	48.3
COOc1ccc(-c2ccccc2)cc1	O-O	15.5
C=CCCCCN[N+](=O)[O-]	N-N	50.7
O=C(OO)C1CCCC1O	O-O	46.5